Calculated conformers (isolated molecules, atoms numbered as in the SMILES, hydrogens last, ±0.004 eV)

CC(=O)O/C=N/CC(C)C

conformer: shape | ΔE (eV)
- 1: C1-C2-O4-C5 179°; C2-O4-C5-N6 179°; C5-N6-C7-C8 122°; N6-C7-C8-C9 -63° | 0.000
- 2: C1-C2-O4-C5 178°; C2-O4-C5-N6 176°; C5-N6-C7-C8 -123°; N6-C7-C8-C9 -175° | 0.002
- 3: C1-C2-O4-C5 -180°; C2-O4-C5-N6 179°; C5-N6-C7-C8 122°; N6-C7-C8-C9 60° | 0.013
- 4: C1-C2-O4-C5 179°; C2-O4-C5-N6 178°; C5-N6-C7-C8 -123°; N6-C7-C8-C9 63° | 0.018

CC(=O)O/C=N/CC(F)(F)F

- 1: C1-C2-O4-C5 178°; C2-O4-C5-N6 177°; C5-N6-C7-C8 -119°; N6-C7-C8-F9 61° | 0.000
- 2: C1-C2-O4-C5 180°; C2-O4-C5-N6 179°; C5-N6-C7-C8 -180°; N6-C7-C8-F9 61° | 0.068
- 3: C1-C2-O4-C5 -43°; C2-O4-C5-N6 -18°; C5-N6-C7-C8 -116°; N6-C7-C8-F9 -179° | 0.184
- 4: C1-C2-O4-C5 167°; C2-O4-C5-N6 -55°; C5-N6-C7-C8 -118°; N6-C7-C8-F9 62° | 0.192

CC(=O)O/C=N/CCC#N

- 1: C1-C2-O4-C5 -175°; C2-O4-C5-N6 -175°; C5-N6-C7-C8 114°; N6-C7-C8-C9 -67° | 0.000
- 2: C1-C2-O4-C5 177°; C2-O4-C5-N6 176°; C5-N6-C7-C8 -128°; N6-C7-C8-C9 -64° | 0.074
- 3: C1-C2-O4-C5 -180°; C2-O4-C5-N6 180°; C5-N6-C7-C8 180°; N6-C7-C8-C9 -180° | 0.086
- 4: C1-C2-O4-C5 -168°; C2-O4-C5-N6 57°; C5-N6-C7-C8 -117°; N6-C7-C8-C9 67° | 0.168

CC(=O)O/C=N\CCCl

- 1: C1-C2-O4-C5 180°; C2-O4-C5-N6 -180°; C5-N6-C7-C8 180°; N6-C7-C8-Cl9 -179° | 0.000
- 2: C1-C2-O4-C5 -178°; C2-O4-C5-N6 179°; C5-N6-C7-C8 -112°; N6-C7-C8-Cl9 69° | 0.000
- 3: C1-C2-O4-C5 177°; C2-O4-C5-N6 -177°; C5-N6-C7-C8 109°; N6-C7-C8-Cl9 -69° | 0.000
- 4: C1-C2-O4-C5 180°; C2-O4-C5-N6 180°; C5-N6-C7-C8 178°; N6-C7-C8-Cl9 180° | 0.023
- 5: C1-C2-O4-C5 -180°; C2-O4-C5-N6 -178°; C5-N6-C7-C8 -84°; N6-C7-C8-Cl9 -64° | 0.094

CC(=O)O/C=N/Cc1ccc(C(F)(F)F)cc1

- 1: C1-C2-O4-C5 -180°; C2-O4-C5-N6 180°; C5-N6-C7-C8 123°; N6-C7-C8-C9 -155°; C10-C11-C12-F13 137° | 0.000
- 2: C1-C2-O4-C5 180°; C2-O4-C5-N6 179°; C5-N6-C7-C8 124°; N6-C7-C8-C9 -153°; C10-C11-C12-F13 35° | 0.000
- 3: C1-C2-O4-C5 -178°; C2-O4-C5-N6 -177°; C5-N6-C7-C8 124°; N6-C7-C8-C9 34°; C10-C11-C12-F13 -52° | 0.000
- 4: C1-C2-O4-C5 178°; C2-O4-C5-N6 179°; C5-N6-C7-C8 -124°; N6-C7-C8-C9 -41°; C10-C11-C12-F13 -174° | 0.001
- 5: C1-C2-O4-C5 -179°; C2-O4-C5-N6 -177°; C5-N6-C7-C8 123°; N6-C7-C8-C9 -141°; C10-C11-C12-F13 -94° | 0.001

CC(=O)O/C=N\Cc1ccc(C(F)(F)F)cc1

- 1: C1-C2-O4-C5 -179°; C2-O4-C5-N6 -178°; C5-N6-C7-C8 175°; N6-C7-C8-C9 -170°; C10-C11-C12-F13 -161° | 0.000
- 2: C1-C2-O4-C5 -176°; C2-O4-C5-N6 -179°; C5-N6-C7-C8 -82°; N6-C7-C8-C9 -63°; C10-C11-C12-F13 151° | 0.013
- 3: C1-C2-O4-C5 -177°; C2-O4-C5-N6 179°; C5-N6-C7-C8 -78°; N6-C7-C8-C9 133°; C10-C11-C12-F13 -32° | 0.016
- 4: C1-C2-O4-C5 176°; C2-O4-C5-N6 176°; C5-N6-C7-C8 87°; N6-C7-C8-C9 -147°; C10-C11-C12-F13 27° | 0.021
- 5: C1-C2-O4-C5 180°; C2-O4-C5-N6 -180°; C5-N6-C7-C8 -180°; N6-C7-C8-C9 -89°; C10-C11-C12-F13 -30° | 0.054